Calculated proton affinities (isolated molecules, 298.15 K, from a machine-learned potential, ±0.02 eV):

BrC1CCN(c2ccccc2)CC1

ion formed                atom  proton affinity (eV)
BrC1CC[NH+](c2ccccc2)CC1  N     9.858

BrC1CCNCC1

ion formed       atom  proton affinity (eV)
BrC1CC[NH2+]CC1  N     9.706

BrN1CCC(C2CC2)CC1

ion formed             atom  proton affinity (eV)
Br[NH+]1CCC(C2CC2)CC1  N     9.486

BrN1CCC(c2ccccc2)CC1

ion formed                atom  proton affinity (eV)
Br[NH+]1CCC(c2ccccc2)CC1  N     9.439

BrN1CCCCC1

ion formed      atom  proton affinity (eV)
Br[NH+]1CCCCC1  N     9.414

C#CC1CCN(Br)CC1

ion formed           atom  proton affinity (eV)
C#CC1CC[NH+](Br)CC1  N     9.396

C#CC1CCN(C#C)CC1

ion formed            atom  proton affinity (eV)
C#CC1CC[NH+](C#C)CC1  N     9.215

C#CC1CCN(C(C)C)CC1

ion formed              atom  proton affinity (eV)
C#CC1CC[NH+](C(C)C)CC1  N     10.212